Calculated enthalpies of isomers (gas phase, 298.15 K)

C8H15Cl (±1.7 kJ/mol)

isomer                     ΔH relative to the lowest isomer listed (kJ/mol)
CC(C)(C)[C@@H]1C[C@H]1CCl  102
CC[C@H]1CC[C@H](Cl)CC1     0

C7H13NO3 (±0.9 kJ/mol)

isomer                        ΔH relative to the lowest isomer listed (kJ/mol)
NC[C@@H](CCC(=O)O)[C@H]1CO1   1
NC[C@@H](CCC(=O)O)[C@@H]1CO1  0

C3H3F3N2O3 (±0.9 kJ/mol)

isomer                       ΔH relative to the lowest isomer listed (kJ/mol)
O=[N+]([O-])/C=N\COC(F)(F)F  6
O=[N+]([O-])/C=N/COC(F)(F)F  0

C7H5ClN2O4 (±3 kJ/mol)

isomer                             ΔH relative to the lowest isomer listed (kJ/mol)
O=C(O)N(Cl)c1ccc([N+](=O)[O-])cc1  375
O=C(O)N(c1ccc(Cl)cc1)[N+](=O)[O-]  337
CC(=O)Oc1cc(Cl)nc(C(=O)O)n1        0